Computed proton affinities (gas phase, 298.15 K, ±0.6 kcal/mol):

NC(=O)COC(=O)CC=O:

| ion formed | atom | proton affinity (kcal/mol) |
| --- | --- | --- |
| NC(=[OH+])COC(=O)CC=O | O | 214.8 |
| NC(=O)COC(=[OH+])CC=O | O | 204.1 |

CN(C)C1CCC(CN)CC1Cc1ccccc1:

| ion formed | atom | proton affinity (kcal/mol) |
| --- | --- | --- |
| C[NH+](C)C1CCC(CN)CC1Cc1ccccc1 | N | 236.0 |
| CN(C)C1CCC(C[NH3+])CC1Cc1ccccc1 | N | 225.0 |

CC(=O)CC(CCCN)Cc1ccccc1:

| ion formed | atom | proton affinity (kcal/mol) |
| --- | --- | --- |
| CC(=O)CC(CCC[NH3+])Cc1ccccc1 | N | 234.7 |

C#Cc1ccc2ccc(C3CC3)nc2c1:

| ion formed | atom | proton affinity (kcal/mol) |
| --- | --- | --- |
| C#Cc1ccc2ccc(C3CC3)[nH+]c2c1 | N | 231.4 |